Calculated reaction enthalpies from bond strengths (gas phase, 298.15 K, bond dissociation enthalpies in kcal/mol, ±0.5 kcal/mol)

CSC1CCCC1Br + Cl -> CSC1CCCC1Cl + Br: ΔH 2.0 kcal/mol
  broken: C-Br in CSC1CCCC1Br 69.5, Cl-H in Cl 103.0
  formed: C-Cl in CSC1CCCC1Cl 83.3, Br-H in Br 87.2

O=C(CS)SCCF + CCl -> CS + O=C(CCl)SCCF: ΔH 2.9 kcal/mol
  broken: S-C in O=C(CS)SCCF 68.3, C-Cl in CCl 83.6
  formed: S-C in CS 74.4, C-Cl in O=C(CCl)SCCF 74.6

C#CCC(=O)COC + S -> C#CCS + COCC=O: ΔH 11.7 kcal/mol
  broken: C-C in C#CCC(=O)COC 71.1, S-H in S 90.9
  formed: C-S in C#CCS 61.5, C-H in COCC=O 88.8